## Enthalpies of homolysis (calculated, gas phase, 298.15 K, ±0.6 kcal/mol)

### N#CCC1C=CC(C2CC2)C=C1

bond  radicals formed                                 enthalpy of homolysis (kcal/mol)
C-C   [C]#N + [CH2]C1C=CC(C2CC2)C=C1                  122.5
C-C   [CH2]C#N + [CH]1C=CC(C2CC2)C=C1                 59.5
C-C   N#CCC1C=C[CH]C=C1 + [CH]1CC1                    75.1
C-H   N#C[CH]C1C=CC(C2CC2)C=C1 + [H] (hydrogen atom)  94.1
C-H   N#CC[C]1C=CC(C2CC2)C=C1 + [H] (hydrogen atom)   76.4
C-H   N#CCC1[C]=CC(C2CC2)C=C1 + [H] (hydrogen atom)   110.0
C-H   N#CCC1C=[C]C(C2CC2)C=C1 + [H] (hydrogen atom)   110.4
C-H   N#CCC1C=C[C](C2CC2)C=C1 + [H] (hydrogen atom)   74.1
C-H   N#CCC1C=CC([C]2CC2)C=C1 + [H] (hydrogen atom)   107.6
C-H   N#CCC1C=CC(C2[CH]C2)C=C1 + [H] (hydrogen atom)  109.0

### N#CCC1C=CC(c2ccc(Cl)cc2)C=C1

bond  radicals formed                                        enthalpy of homolysis (kcal/mol)
C-C   [C]#N + [CH2]C1C=CC(c2ccc(Cl)cc2)C=C1                  122.6
C-C   [CH2]C#N + Clc1ccc(C2C=C[CH]C=C2)cc1                   59.7
C-C   N#CCC1C=C[CH]C=C1 + Clc1cc[c]cc1                       80.0
C-Cl  N#CCC1C=CC(c2cc[c]cc2)C=C1 + [Cl] (chlorine atom)      97.2
C-H   N#C[CH]C1C=CC(c2ccc(Cl)cc2)C=C1 + [H] (hydrogen atom)  94.1
C-H   N#CC[C]1C=CC(c2ccc(Cl)cc2)C=C1 + [H] (hydrogen atom)   77.2
C-H   N#CCC1[C]=CC(c2ccc(Cl)cc2)C=C1 + [H] (hydrogen atom)   110.2
C-H   N#CCC1C=[C]C(c2ccc(Cl)cc2)C=C1 + [H] (hydrogen atom)   110.7
C-H   N#CCC1C=C[C](c2ccc(Cl)cc2)C=C1 + [H] (hydrogen atom)   76.3
C-H   N#CCC1C=CC(c2[c]cc(Cl)cc2)C=C1 + [H] (hydrogen atom)   112.6
C-H   N#CCC1C=CC(c2c[c]c(Cl)cc2)C=C1 + [H] (hydrogen atom)   114.3

### N#CCC1C=CCC=C1

bond  radicals formed                          enthalpy of homolysis (kcal/mol)
C-C   [C]#N + [CH2]C1C=CCC=C1                  122.2
C-C   [CH2]C#N + [CH]1C=CCC=C1                 58.9
C-H   N#C[CH]C1C=CCC=C1 + [H] (hydrogen atom)  93.7
C-H   N#CC[C]1C=CCC=C1 + [H] (hydrogen atom)   76.0
C-H   N#CCC1[C]=CCC=C1 + [H] (hydrogen atom)   110.2
C-H   N#CCC1C=[C]CC=C1 + [H] (hydrogen atom)   110.0
C-H   N#CCC1C=C[CH]C=C1 + [H] (hydrogen atom)  76.1

### N#Cc1ccc(C2C=CC(CC(=O)O)C=C2)cc1

bond  radicals formed                                            enthalpy of homolysis (kcal/mol)
C-C   [C]#N + O=C(O)CC1C=CC(c2cc[c]cc2)C=C1                      134.3
C-C   N#Cc1cc[c]cc1 + O=C(O)CC1C=C[CH]C=C1                       79.4
C-C   N#Cc1ccc(C2C=C[CH]C=C2)cc1 + [CH2]C(=O)O                   61.8
C-C   [CH2]C1C=CC(c2ccc(C#N)cc2)C=C1 + O=[C]O                    93.8
C-O   N#Cc1ccc(C2C=CC(C[C]=O)C=C2)cc1 + [OH] (hydroxyl radical)  109.5
C-H   N#Cc1[c]cc(C2C=CC(CC(=O)O)C=C2)cc1 + [H] (hydrogen atom)   114.2
C-H   N#Cc1c[c]c(C2C=CC(CC(=O)O)C=C2)cc1 + [H] (hydrogen atom)   113.3
C-H   N#Cc1ccc([C]2C=CC(CC(=O)O)C=C2)cc1 + [H] (hydrogen atom)   71.9
C-H   N#Cc1ccc(C2[C]=CC(CC(=O)O)C=C2)cc1 + [H] (hydrogen atom)   110.5
C-H   N#Cc1ccc(C2C=[C]C(CC(=O)O)C=C2)cc1 + [H] (hydrogen atom)   109.9
C-H   N#Cc1ccc(C2C=C[C](CC(=O)O)C=C2)cc1 + [H] (hydrogen atom)   75.2
C-H   N#Cc1ccc(C2C=CC([CH]C(=O)O)C=C2)cc1 + [H] (hydrogen atom)  94.9
O-H   N#Cc1ccc(C2C=CC(CC([O])=O)C=C2)cc1 + [H] (hydrogen atom)   109.7

### N#Cc1ccc(C2C=CC(CCO)C=C2)cc1

bond  radicals formed                                            enthalpy of homolysis (kcal/mol)
C-C   [C]#N + OCCC1C=CC(c2cc[c]cc2)C=C1                          134.1
C-C   N#Cc1cc[c]cc1 + OCCC1C=C[CH]C=C1                           79.4
C-C   N#Cc1ccc(C2C=C[CH]C=C2)cc1 + [CH2]CO                       66.1
C-C   [CH2]C1C=CC(c2ccc(C#N)cc2)C=C1 + [CH2]O                    88.0
C-O   [CH2]CC1C=CC(c2ccc(C#N)cc2)C=C1 + [OH] (hydroxyl radical)  94.8
C-H   N#Cc1[c]cc(C2C=CC(CCO)C=C2)cc1 + [H] (hydrogen atom)       114.3
C-H   N#Cc1c[c]c(C2C=CC(CCO)C=C2)cc1 + [H] (hydrogen atom)       113.2
C-H   N#Cc1ccc([C]2C=CC(CCO)C=C2)cc1 + [H] (hydrogen atom)       70.5
C-H   N#Cc1ccc(C2[C]=CC(CCO)C=C2)cc1 + [H] (hydrogen atom)       110.5
C-H   N#Cc1ccc(C2C=[C]C(CCO)C=C2)cc1 + [H] (hydrogen atom)       109.7
C-H   N#Cc1ccc(C2C=C[C](CCO)C=C2)cc1 + [H] (hydrogen atom)       74.6
C-H   N#Cc1ccc(C2C=CC([CH]CO)C=C2)cc1 + [H] (hydrogen atom)      100.4
C-H   N#Cc1ccc(C2C=CC(C[CH]O)C=C2)cc1 + [H] (hydrogen atom)      95.1
O-H   N#Cc1ccc(C2C=CC(CC[O])C=C2)cc1 + [H] (hydrogen atom)       104.7

### N#Cc1ccc(C2C=CCC=C2)cc1

bond  radicals formed                                   enthalpy of homolysis (kcal/mol)
C-C   [C]#N + [c]1ccc(C2C=CCC=C2)cc1                    134.4
C-C   N#Cc1cc[c]cc1 + [CH]1C=CCC=C1                     79.3
C-H   N#Cc1[c]cc(C2C=CCC=C2)cc1 + [H] (hydrogen atom)   114.2
C-H   N#Cc1c[c]c(C2C=CCC=C2)cc1 + [H] (hydrogen atom)   114.0
C-H   N#Cc1ccc([C]2C=CCC=C2)cc1 + [H] (hydrogen atom)   69.9
C-H   N#Cc1ccc(C2[C]=CCC=C2)cc1 + [H] (hydrogen atom)   110.6
C-H   N#Cc1ccc(C2C=[C]CC=C2)cc1 + [H] (hydrogen atom)   109.9
C-H   N#Cc1ccc(C2C=C[CH]C=C2)cc1 + [H] (hydrogen atom)  76.1

### NC(=O)C1C=CC(C(F)(F)F)C=C1

bond  radicals formed                                      enthalpy of homolysis (kcal/mol)
C-N   [NH2] (amino radical) + O=[C]C1C=CC(C(F)(F)F)C=C1    100.5
C-C   N[C]=O + FC(F)(F)C1C=C[CH]C=C1                       63.6
C-C   NC(=O)C1C=C[CH]C=C1 + F[C](F)F                       76.0
C-F   NC(=O)C1C=CC([C](F)F)C=C1 + [F] (fluorine atom)      127.8
N-H   [NH]C(=O)C1C=CC(C(F)(F)F)C=C1 + [H] (hydrogen atom)  114.0
C-H   NC(=O)[C]1C=CC(C(F)(F)F)C=C1 + [H] (hydrogen atom)   74.2
C-H   NC(=O)C1[C]=CC(C(F)(F)F)C=C1 + [H] (hydrogen atom)   110.8
C-H   NC(=O)C1C=[C]C(C(F)(F)F)C=C1 + [H] (hydrogen atom)   111.4
C-H   NC(=O)C1C=C[C](C(F)(F)F)C=C1 + [H] (hydrogen atom)   77.9

### NC1C=CC(C(F)F)C=C1

bond  radicals formed                              enthalpy of homolysis (kcal/mol)
C-N   [NH2] (amino radical) + FC(F)C1C=C[CH]C=C1   62.4
C-C   NC1C=C[CH]C=C1 + F[CH]F                      71.3
C-F   NC1C=CC([CH]F)C=C1 + [F] (fluorine atom)     121.9
N-H   [NH]C1C=CC(C(F)F)C=C1 + [H] (hydrogen atom)  101.9
C-H   N[C]1C=CC(C(F)F)C=C1 + [H] (hydrogen atom)   69.7
C-H   NC1[C]=CC(C(F)F)C=C1 + [H] (hydrogen atom)   110.4
C-H   NC1C=[C]C(C(F)F)C=C1 + [H] (hydrogen atom)   110.8
C-H   NC1C=C[C](C(F)F)C=C1 + [H] (hydrogen atom)   77.2
C-H   NC1C=CC([C](F)F)C=C1 + [H] (hydrogen atom)   102.5